Effects of one substituent (calculated, isolated molecules, 298.15 K, from a machine-learned potential, ±2 kJ/mol):

Addition of hydrogen cyanide to the carbonyl group with C#N:

substituent,molecule,product,reaction enthalpy (kJ/mol)
hydroxy,O=C(CO)COP(=O)(O)O,N#CC(O)(CO)COP(=O)(O)O,-56.1
ethyl,CCCC(=O)COP(=O)(O)O,CCCC(O)(C#N)COP(=O)(O)O,-39.1
H,CC(=O)COP(=O)(O)O,CC(O)(C#N)COP(=O)(O)O,-46.5
methoxycarbonyl,COC(=O)CC(=O)COP(=O)(O)O,COC(=O)CC(O)(C#N)COP(=O)(O)O,-42.5
methylthio,CSCC(=O)COP(=O)(O)O,CSCC(O)(C#N)COP(=O)(O)O,-42.8
methoxy,COCC(=O)COP(=O)(O)O,COCC(O)(C#N)COP(=O)(O)O,-49.1
methyl,CCC(=O)COP(=O)(O)O,CCC(O)(C#N)COP(=O)(O)O,-43.1

Bond dissociation enthalpy:

substituent,molecule,product,bond dissociation enthalpy (kJ/mol)
dihydroxyboryl,C#CCC(C)OC(=O)CB(O)O,C#CCC(C)OC(=O)[CH]B(O)O + [H],393.5
acetoxy,C#CCC(C)OC(=O)COC(C)=O,C#CCC(C)OC(=O)[CH]OC(C)=O + [H],389.5
2-thienyl,C#CCC(C)OC(=O)Cc1cccs1,C#CCC(C)OC(=O)[CH]c1cccs1 + [H],337.2
H,C#CCC(C)OC(C)=O,C#CCC(C)OC([CH2])=O + [H],412.1
formyl,C#CCC(C)OC(=O)CC=O,C#CCC(C)OC(=O)[CH]C=O + [H],381.1
methylthio,C#CCC(C)OC(=O)CSC,C#CCC(C)OC(=O)[CH]SC + [H],359.9

Deprotonation enthalpy:

substituent,molecule,product,deprotonation enthalpy (kJ/mol)
isopropyl,CC(C)CCC=O,CC(C)C[CH-]C=O,1516.3
cyclobutyl,O=CCCC1CCC1,O=C[CH-]CC1CCC1,1517.6
cyano,N#CCCC=O,N#CC[CH-]C=O,1468.2
methoxymethyl,COCCCC=O,COCC[CH-]C=O,1514.6
4-methylphenyl,Cc1ccc(CCC=O)cc1,Cc1ccc(C[CH-]C=O)cc1,1502.9
formyl,O=CCCC=O,O=C[CH-]CC=O,1481.2
trimethylsilyl,C[Si](C)(C)CCC=O,C[Si](C)(C)C[CH-]C=O,1507.0
cyanomethyl,N#CCCCC=O,N#CCC[CH-]C=O,1473.8